Enthalpies of isomers (calculated, gas phase, 298.15 K):

C13H18N2O4SSi (±1.3 kJ/mol)

isomer: relative enthalpy (kJ/mol)
C[Si](C)(C)c1[nH]c(S(C)(=O)=O)c2cc(/C=N\O)cc(O)c12: 12.7
C[Si](C)(C)c1[nH]c(S(C)(=O)=O)c2cc(/C=N/O)cc(O)c12: 0.0

C5H5N3O5 (±2 kJ/mol)

[N-]=[N+]=NC(=O)CC(=O)OCC(=O)O: 0.0
CO[C@@H](C(=O)c1nnco1)[N+](=O)[O-]: 366.4

C5H9NO2 (±1.5 kJ/mol)

COC[C@@H]1CC(=O)N1: 99.1
C/N=C(\C)CC(=O)O: 0.0
COC(=O)[C@@H]1N[C@H]1C: 90.9
CC(=O)[C@@]1(CO)CN1: 124.8
C=C(C)[C@@H](N)C(=O)O: 15.8
COC/C=N/CC=O: 179.8
CO/C(C)=N/CC=O: 103.6
COCC(=C=O)CN: 174.3
nitrocyclopentane (O=[N+]([O-])C1CCCC1): 254.7
C/N=C(/CO)CC=O: 116.4
C=C[C@@H](N)C(=O)OC: 71.0
CC[N@@]1C[C@@H]1C(=O)O: 80.3

C7H10ClN (±0.8 kJ/mol)

C#C/C=C/N(C)CCCl: 0.0
C#C/C=C\N(C)CCCl: 3.3

C11H17F3O3 (±1.1 kJ/mol)

CCCO[C@@]12CO[C@H]1CC[C@H](OC(F)(F)F)C2: 49.3
CCCO[C@@]12CO[C@@H]1CC[C@@H](OC(F)(F)F)C2: 2.9
CCCO[C@@]12CO[C@@H]1CC[C@H](OC(F)(F)F)C2: 0.0
CCCO[C@@]12CO[C@H]1CC[C@@H](OC(F)(F)F)C2: 59.4

C16H22O2S (±3 kJ/mol)

CC(=O)[C@@H]1C[C@H](CCO)CC[C@H]1Sc1ccccc1: 12.6
CO[C@@]1(Oc2ccccc2)CCC[C@@H]2CCCS[C@H]21: 42.6
Cc1cc(O)cc(O[C@@]23CCCC[C@@H]2CCSC3)c1: 0.0